Conformers of FC(F)c1c(Cl)cnnc1Br (computed, isolated molecules, atoms numbered as in the SMILES, hydrogens last, ±0.004 eV)

| conformer | shape | energy above the lowest (eV) |
| --- | --- | --- |
| 1 | F1-C2-C4-C5 59° | 0.000 |
| 2 | F1-C2-C4-C5 -121° | 0.032 |